Vibrations (computed, isolated molecules, harmonic)

c1ncc(CNCCOc2cncnn2)nn1, C9H11N7O:

Frequencies (harmonic, cm-1): 20, 41, 54, 63, 89, 121, 143, 191, 242, 262, 288, 344, 376, 383, 401, 430, 506, 527, 565, 620, 638, 641, 678, 768, 788, 795, 828, 857, 905, 914, 920, 947, 980, 1007, 1016, 1026, 1042, 1048, 1062, 1089, 1098, 1139, 1161, 1174, 1184, 1215, 1239, 1262, 1289, 1301, 1313, 1341, 1392, 1396, 1417, 1423, 1424, 1454, 1462, 1488, 1504, 1509, 1511, 1562, 1570, 1617, 1622, 2953, 2982, 3088, 3094, 3104, 3149, 3177, 3186, 3208, 3220, 3527
Zero-point energy: 136.3 kcal/mol
Entropy at 298.15 K (vibrations below 60 cm^-1 counted as 60): 505.1 J/(mol K)
Rotational constants (GHz): 0.718, 0.350, 0.260

c1ncc(CNc2nsc3c2CCC3)nn1, C10H11N5S:

Frequencies (harmonic, cm-1): 24, 27, 52, 112, 145, 147, 173, 223, 249, 297, 346, 356, 381, 434, 508, 520, 541, 553, 598, 640, 646, 677, 702, 729, 791, 847, 851, 860, 889, 915, 922, 940, 999, 1014, 1015, 1048, 1060, 1081, 1096, 1144, 1161, 1175, 1202, 1212, 1230, 1241, 1266, 1302, 1319, 1330, 1346, 1383, 1409, 1440, 1452, 1471, 1483, 1492, 1497, 1513, 1556, 1561, 1601, 1612, 3035, 3047, 3063, 3083, 3085, 3105, 3123, 3142, 3194, 3208, 3587
Zero-point energy: 132.2 kcal/mol
Entropy at 298.15 K (vibrations below 60 cm^-1 counted as 60): 483.8 J/(mol K)
Rotational constants (GHz): 0.915, 0.291, 0.273

c1ncc(CO[C@@H]2CCS[C@@H]3CCNC[C@@H]23)nn1, C12H18N4OS:

Frequencies (harmonic, cm-1): 12, 26, 37, 61, 88, 125, 157, 180, 219, 244, 283, 318, 344, 348, 358, 372, 379, 387, 447, 463, 509, 529, 573, 628, 643, 678, 692, 756, 789, 812, 834, 843, 850, 890, 924, 928, 939, 950, 992, 1000, 1008, 1016, 1031, 1031, 1066, 1079, 1082, 1109, 1113, 1144, 1153, 1158, 1170, 1179, 1194, 1214, 1224, 1238, 1260, 1285, 1296, 1307, 1317, 1325, 1345, 1363, 1373, 1380, 1384, 1387, 1398, 1402, 1415, 1420, 1446, 1477, 1482, 1488, 1492, 1498, 1499, 1500, 1565, 1616, 3003, 3007, 3010, 3025, 3028, 3031, 3040, 3046, 3059, 3077, 3086, 3088, 3094, 3109, 3116, 3172, 3210, 3506
Zero-point energy: 190.5 kcal/mol
Entropy at 298.15 K (vibrations below 60 cm^-1 counted as 60): 532.0 J/(mol K)
Rotational constants (GHz): 0.649, 0.247, 0.198